# Enthalpies of isomers (computed, gas phase, 298.15 K, ±0.9 kJ/mol)

## C5H6BNO4

| isomer | enthalpy above the lowest of these (kJ/mol) |
| --- | --- |
| C#C/C=N/OC(=O)CB(O)O | 0.0 |
| C#C/C=N\OC(=O)CB(O)O | 0.4 |

## C8H12N2O2

| isomer | enthalpy above the lowest of these (kJ/mol) |
| --- | --- |
| C=CC[C@@H]1C(=O)NC(=O)[C@H]1CN | 0.0 |
| C=CC[C@@H]1C(=O)NC(=O)[C@@H]1CN | 14.0 |

## C6H9ClO2S

| isomer | enthalpy above the lowest of these (kJ/mol) |
| --- | --- |
| C[S@@](=O)CC(=O)/C=C/CCl | 0.0 |
| C[S@@](=O)CC(=O)/C=C\CCl | 7.9 |

## C18H33NSSi

| isomer | enthalpy above the lowest of these (kJ/mol) |
| --- | --- |
| C=C[C@@]1(CC)CN[C@H]2SCC[C@@]23CCC[C@H]([Si](C)(C)C)[C@@H]13 | 0.0 |
| C=C[C@@]1(CC)CN[C@H]2SCC[C@@]23CCC[C@@H]([Si](C)(C)C)[C@@H]13 | 6.2 |
| C=C[C@@]1(CC)CN[C@@H]2SCC[C@@]23CCC[C@H]([Si](C)(C)C)[C@H]13 | 20.4 |
| C=C[C@@]1(CC)CN[C@@H]2SCC[C@]23CCC[C@H]([Si](C)(C)C)[C@@H]13 | 74.5 |